## Conformers, computed (isolated molecules, atoms numbered as in the SMILES, hydrogens last, ±0.1 kcal/mol)

### C=Cc1cc(F)on1

conformer: shape | energy above the lowest (kcal/mol)
- 1: C1-C2-C3-C4 0° | 0.00
- 2: C1-C2-C3-C4 -180° | 1.70

### C=Cc1cc(N(C)C)no1

- 1: C1-C2-C3-C4 -179°; C4-C5-N6-C7 -34° | 0.00
- 2: C1-C2-C3-C4 2°; C4-C5-N6-C7 -34° | 0.84

### C=Cc1cc(O)no1

- 1: C1-C2-C3-C4 180°; C4-C5-O6-H13 180° | 0.00
- 2: C1-C2-C3-C4 0°; C4-C5-O6-H13 -180° | 0.74
- 3: C1-C2-C3-C4 180°; C4-C5-O6-H13 0° | 3.78
- 4: C1-C2-C3-C4 1°; C4-C5-O6-H13 -2° | 4.52

### C=Cc1cc(S(C)(=O)=O)no1

- 1: C1-C2-C3-C4 -180°; C4-C5-S6-C7 -180° | 0.00
- 2: C1-C2-C3-C4 0°; C4-C5-S6-C7 178° | 0.73